Vibrations (computed, gas phase, harmonic)

C[C@@H](c1[nH]nnc1COc1cccnc1)C1CCCCC1, C16H22N4O

Harmonic vibrations (cm^-1): 27, 30, 48, 60, 77, 87, 123, 142, 175, 196, 221, 228, 240, 248, 272, 290, 328, 346, 387, 423, 431, 445, 481, 503, 512, 530, 577, 601, 621, 628, 655, 723, 726, 740, 804, 805, 808, 812, 814, 860, 903, 909, 926, 938, 941, 947, 993, 995, 1014, 1027, 1033, 1037, 1047, 1054, 1060, 1075, 1080, 1091, 1108, 1113, 1142, 1151, 1175, 1187, 1211, 1226, 1236, 1254, 1266, 1276, 1297, 1299, 1305, 1317, 1322, 1349, 1351, 1365, 1372, 1374, 1382, 1388, 1391, 1395, 1407, 1414, 1419, 1467, 1488, 1491, 1493, 1499, 1500, 1504, 1508, 1511, 1513, 1515, 1627, 1630, 1634, 2991, 3011, 3014, 3018, 3020, 3024, 3037, 3039, 3055, 3065, 3075, 3077, 3079, 3084, 3114, 3117, 3121, 3170, 3183, 3203, 3216, 3656
Zero-point energy: 971 kJ/mol
Entropy at 298.15 K (vibrations below 60 cm^-1 counted as 60): 579.8 J/(mol K)
Rotational constants (GHz): 0.391, 0.279, 0.204

C[C@@H](c1[nH]nnc1[N+](=O)[O-])[C@@H]1CC[C@@H]2CO[C@H]2C1, C11H16N4O3

Harmonic vibrations (cm^-1): 18, 27, 49, 79, 103, 149, 162, 201, 230, 236, 250, 288, 302, 342, 380, 384, 409, 439, 446, 487, 542, 577, 596, 621, 684, 703, 729, 740, 783, 798, 828, 849, 865, 884, 935, 951, 966, 976, 1005, 1009, 1032, 1039, 1059, 1076, 1082, 1102, 1142, 1153, 1161, 1174, 1188, 1194, 1225, 1249, 1266, 1280, 1292, 1302, 1310, 1312, 1339, 1343, 1358, 1363, 1374, 1376, 1395, 1408, 1420, 1431, 1454, 1486, 1492, 1499, 1504, 1513, 1523, 1527, 1588, 1634, 2973, 3001, 3030, 3032, 3033, 3039, 3052, 3057, 3076, 3102, 3106, 3110, 3132, 3132, 3139, 3650
Zero-point energy: 738 kJ/mol
Entropy at 298.15 K (vibrations below 60 cm^-1 counted as 60): 521.1 J/(mol K)
Rotational constants (GHz): 0.784, 0.274, 0.237

C[C@@H](c1[nH]nnc1[N+](=O)[O-])[C@@H]1CC[C@H]2CO[C@@H]2C1, C11H16N4O3

Harmonic vibrations (cm^-1): 26, 36, 58, 67, 113, 158, 196, 207, 212, 248, 265, 273, 286, 300, 340, 371, 384, 431, 462, 481, 534, 572, 609, 631, 674, 702, 716, 734, 787, 807, 836, 847, 860, 915, 932, 956, 968, 978, 1006, 1017, 1031, 1041, 1059, 1067, 1086, 1116, 1148, 1154, 1168, 1186, 1190, 1204, 1246, 1258, 1260, 1274, 1289, 1306, 1314, 1323, 1328, 1335, 1354, 1365, 1371, 1390, 1396, 1407, 1421, 1427, 1450, 1487, 1489, 1503, 1506, 1512, 1521, 1523, 1584, 1632, 2969, 3024, 3029, 3033, 3036, 3039, 3042, 3044, 3072, 3079, 3090, 3097, 3113, 3131, 3136, 3654
Zero-point energy: 738 kJ/mol
Entropy at 298.15 K (vibrations below 60 cm^-1 counted as 60): 523.1 J/(mol K)
Rotational constants (GHz): 0.721, 0.249, 0.234

C[C@@H](c1[nH]nnc1[N+](=O)[O-])[C@@H]1CC[C@H]2CO[C@H]2C1, C11H16N4O3

Harmonic vibrations (cm^-1): 20, 33, 42, 64, 86, 146, 161, 187, 205, 217, 246, 260, 281, 319, 338, 372, 406, 439, 454, 479, 508, 598, 624, 666, 705, 727, 730, 760, 784, 794, 835, 848, 852, 873, 934, 961, 977, 992, 1000, 1008, 1042, 1055, 1056, 1075, 1084, 1117, 1119, 1149, 1159, 1170, 1176, 1217, 1238, 1246, 1259, 1279, 1295, 1311, 1314, 1332, 1347, 1351, 1363, 1369, 1375, 1384, 1400, 1404, 1408, 1420, 1421, 1469, 1485, 1494, 1499, 1503, 1518, 1527, 1587, 1635, 2992, 3003, 3021, 3025, 3032, 3032, 3033, 3079, 3081, 3083, 3095, 3097, 3105, 3112, 3141, 3649
Zero-point energy: 737 kJ/mol
Entropy at 298.15 K (vibrations below 60 cm^-1 counted as 60): 529.5 J/(mol K)
Rotational constants (GHz): 0.811, 0.240, 0.225